Calculated bonds broken and formed (gas phase, 298.15 K, bond dissociation enthalpies in kJ/mol, ±2 kJ/mol)

CCC=CCC(=O)O + N -> NC=CCC(=O)O + CC
Broken: C-C in CCC=CCC(=O)O 421.3, N-H in N 448.6
Formed: C-N in NC=CCC(=O)O 436.4, C-H in CC 422.8
ΔH = 869.9 - 859.2 = 10.7 kJ/mol